Calculated electron affinities of radicals (gas phase, 298.15 K, ±2 kJ/mol):

{"radical": "[CH2]C(=O)c1ccnc(C(=O)OC)c1", "anion": "[CH2-]C(=O)c1ccnc(C(=O)OC)c1", "electron_affinity_kj_per_mol": 240.7}